Geometry, calculated (gas phase, Å, at the energy minimum)

**C=C[C@H](Cc1ccccc1)S/C=C\CN, C13H17NS**

32
C13H17NS
C 2.6206 1.1270 0.5511
H 1.3183 -0.5735 0.7468
H 1.2122 -0.7373 3.1926
C 2.4593 2.3274 -1.5256
C -0.7052 -0.0355 3.1128
N 0.4547 -0.5581 3.8395
C -0.0183 -0.5503 -1.6080
H -1.3328 -2.0987 2.7028
H 1.0484 1.5572 -2.9457
H 0.7940 0.1330 4.4950
H -1.4237 1.0147 -2.0499
H 0.1542 -0.8324 -2.6496
C -1.4170 0.0612 -1.5148
H 2.7773 3.1353 -2.1697
C -2.5140 -0.8038 -2.0553
H -2.1528 -1.7993 0.4614
C -2.3894 -2.0781 -2.4270
H -1.4439 0.2714 3.8565
C -1.2855 -1.1127 2.2554
H 0.0134 -1.4656 -1.0147
H -3.4863 -0.3280 -2.1065
H -3.2436 -2.6303 -2.7910
C 1.6441 0.2404 0.1110
H 3.0619 1.0013 1.5305
C 1.0633 0.3857 -1.1474
H -1.4446 -2.6016 -2.3872
C 3.0295 2.1752 -0.2661
S -1.8346 0.5881 0.1885
C 1.4841 1.4372 -1.9611
H -0.4864 0.8413 2.4935
C -1.7462 -0.9567 1.0084
H 3.7888 2.8654 0.0734

Rotational constants (GHz): 0.563, 0.479, 0.293

**NC(=O)c1ccc(C(N)=O)cc1, C8H8N2O2**

20
C8H8N2O2
C 0.3960 -1.2022 0.5859
H -1.1643 3.4741 -2.8965
C -0.6263 -0.0071 -1.2401
N 1.0096 -2.5645 2.5009
C 0.2300 1.2032 0.6596
N -1.0119 2.5640 -2.5000
H -1.1438 -0.0272 -2.1893
C 0.8023 -2.5274 1.1524
O 0.9605 -3.5034 0.4445
C -0.2288 -1.2025 -0.6587
H 0.5969 -1.8674 3.0913
C -0.3943 1.2031 -0.5853
H -0.6123 1.8612 -3.0923
H 1.1447 0.0276 2.1904
C 0.6270 0.0078 1.2412
H 1.1591 -3.4762 2.8952
O -0.9481 3.5071 -0.4464
C -0.7982 2.5287 -1.1528
H 0.3980 2.1498 1.1521
H -0.3960 -2.1489 -1.1520

Rotational constants (GHz): 2.885, 0.466, 0.406

**CC(C)(C)c1cscc1CN, C9H15NS**

26
C9H15NS
H -1.3956 1.1900 -0.9903
C 0.0903 -0.7306 0.4827
H 1.3694 0.0316 -3.9001
H -2.2671 1.7979 0.4101
H -0.0416 2.6148 1.3233
C 0.6092 -1.0052 -0.8369
H 2.4284 -0.3996 -2.7442
H -0.3847 0.1717 3.0784
H 0.9000 1.8792 0.0274
C 0.5335 -0.1070 -2.0449
H -2.4499 0.1090 -0.0767
S 1.1223 -3.0886 0.5638
C 0.4413 1.6920 0.9965
C -1.7393 0.9314 0.0082
C -0.5845 0.5533 0.9418
H 0.6759 0.9330 -1.7402
H -1.9017 -0.4165 2.3787
H 0.0342 -1.8778 2.3580
H 1.6315 -2.6849 -1.7901
N 1.4805 -0.5367 -3.0716
C 0.3093 -1.7925 1.3216
H 1.2355 1.4511 1.7030
C 1.1889 -2.2420 -0.9149
C -1.1640 0.3855 2.3470
H -0.4665 -0.1701 -2.4787
H -1.6554 1.3110 2.6480

Rotational constants (GHz): 1.151, 0.845, 0.550

**NC/C=C(/O)CN, C4H10N2O**

17
C4H10N2O
N -2.4971 -1.2154 -0.5164
H -1.6974 1.3271 0.5779
H 2.1582 0.2885 -1.7024
H -3.3163 -0.6256 -0.4429
H 1.1172 -1.1087 -0.0869
N 2.4334 0.4606 -0.7447
C -1.5524 -0.8800 0.5559
C 1.4570 -0.1115 0.1889
H 1.5591 2.1472 -0.0915
H -2.0804 -1.0209 1.5001
H 3.3440 0.0471 -0.6120
C 0.2906 0.8361 0.3107
H -2.0763 -0.9899 -1.4094
H -0.7572 -1.6241 0.5433
O 0.6638 2.1458 0.2815
C -0.9931 0.5077 0.4862
H 1.9469 -0.1838 1.1615

Rotational constants (GHz): 4.704, 1.396, 1.195

**N#C[C@](O)(F)CF, C3H3F2NO**

10
C3H3F2NO
N -1.9607 -0.8342 -1.7440
H -0.9014 1.0363 1.1445
C 0.0171 -0.5172 -0.0367
C -1.0745 -0.7364 -1.0104
C -0.0432 0.9105 0.4900
F 1.1129 1.1288 1.2098
H -0.0751 1.6109 -0.3412
H 1.9078 -0.4309 -0.0926
O 1.2077 -0.7995 -0.6439
F -0.1907 -1.3682 1.0244

Rotational constants (GHz): 4.531, 1.919, 1.804

**CC(=O)COCC=O, C5H8O3**

16
C5H8O3
C -0.4094 1.8015 -0.3614
H 1.2759 1.2652 0.8361
C 0.9901 -2.2213 -0.2309
H 1.6817 -1.1254 1.4531
H -2.3794 2.1480 -1.0681
C -1.8104 1.3372 -0.6252
C 0.7152 -1.3994 1.0071
C 0.5837 0.7749 0.1472
O -0.0982 -0.2899 0.7820
H 1.1418 0.4181 -0.7236
H -1.7882 0.4707 -1.2863
O 0.5940 -1.9423 -1.3330
O -0.0291 2.9300 -0.5765
H -2.2711 1.0075 0.3047
H 0.2068 -2.0464 1.7254
H 1.5967 -3.1284 -0.0506

Rotational constants (GHz): 4.082, 1.102, 1.052